Conformers of C=C[C@H](OC/C=C/OC)C(C)C, computed (isolated molecules, atoms numbered as in the SMILES, hydrogens last, ±0.1 kcal/mol)

conformer,shape,energy above the lowest (kcal/mol)
1,C1-C2-C3-O4 -119°; C2-C3-O4-C5 71°; C3-O4-C5-C6 177°; O4-C5-C6-C7 116°; C6-C7-O8-C9 2°,0.00
2,C1-C2-C3-O4 10°; C2-C3-O4-C5 83°; C3-O4-C5-C6 -172°; O4-C5-C6-C7 -113°; C6-C7-O8-C9 -1°,0.50
3,C1-C2-C3-O4 -128°; C2-C3-O4-C5 71°; C3-O4-C5-C6 -177°; O4-C5-C6-C7 -115°; C6-C7-O8-C9 -2°,0.59
4,C1-C2-C3-O4 -129°; C2-C3-O4-C5 70°; C3-O4-C5-C6 -178°; O4-C5-C6-C7 0°; C6-C7-O8-C9 -1°,1.27
5,C1-C2-C3-O4 15°; C2-C3-O4-C5 80°; C3-O4-C5-C6 -174°; O4-C5-C6-C7 3°; C6-C7-O8-C9 0°,1.46